**Bonds broken and formed (calculated, isolated molecules, 298.15 K, bond dissociation enthalpies in kcal/mol, ±0.5 kcal/mol)**

CCCC(Cl)C(=O)OC + hydrogen peroxide (OO) -> CCC(O)C(Cl)C(=O)OC + water (O); broken C-H in CCCC(Cl)C(=O)OC 98.1, O-O in hydrogen peroxide (OO) 50.1; formed C-O in CCC(O)C(Cl)C(=O)OC 95.9, H-O in water (O) 118.6; ΔH 148.2 - 214.5 = -66.3 kcal/mol

CCCC(Cl)C(F)F + hydrogen ([H][H]) -> CCC(Cl)C(F)F + methane (C); broken C-C in CCCC(Cl)C(F)F 90.0, H-H in hydrogen ([H][H]) 104.1; formed C-H in CCC(Cl)C(F)F 102.0, C-H in methane (C) 104.7; ΔH 194.1 - 206.7 = -12.6 kcal/mol

CN(C)CC(Cl)CCO + hydrogen bromide (Br) -> OCCC(Cl)Br + trimethylamine (CN(C)C); broken C-C in CN(C)CC(Cl)CCO 82.4, Br-H in hydrogen bromide (Br) 87.2; formed C-Br in OCCC(Cl)Br 66.1, C-H in trimethylamine (CN(C)C) 92.4; ΔH 169.6 - 158.5 = 11.1 kcal/mol

CN(C)CC(Cl)Cc1ccccc1 + hydrogen ([H][H]) -> hydrogen chloride (Cl) + CN(C)CCCc1ccccc1; broken Cl-C in CN(C)CC(Cl)Cc1ccccc1 84.6, H-H in hydrogen ([H][H]) 104.1; formed Cl-H in hydrogen chloride (Cl) 103.0, C-H in CN(C)CCCc1ccccc1 98.9; ΔH 188.7 - 201.9 = -13.2 kcal/mol

COC(=O)C(Cl)Cc1cccs1 + ammonia (N) -> NC(=O)C(Cl)Cc1cccs1 + methanol (CO); broken C-O in COC(=O)C(Cl)Cc1cccs1 101.0, N-H in ammonia (N) 107.2; formed C-N in NC(=O)C(Cl)Cc1cccs1 101.8, O-H in methanol (CO) 104.7; ΔH 208.2 - 206.5 = 1.7 kcal/mol